A distorted molecule: calculated positions (Å) and forces (eV/Å, ±0.009); atoms in the order of the SMILES, hydrogens last

C=C[C@@H]1O[C@@H]1Cc1ccccc1

Energy above the relaxed shape: 0.38 eV

24
positions, forces
C -0.24 -0.75 -3.39 0.00 0.00 -0.01
C -0.60 0.30 -2.65 -0.01 -0.01 -0.01
C 0.35 1.28 -2.08 0.00 0.02 0.01
O 1.74 1.04 -2.27 0.00 0.00 0.03
C 1.23 0.99 -0.94 -0.01 0.01 -0.03
C 1.27 -0.34 -0.24 -0.19 -0.09 -0.02
C 0.37 -0.34 0.97 1.90 0.96 0.96
C 0.81 0.19 2.18 0.45 0.18 0.14
C -0.03 0.24 3.28 -0.02 0.01 0.03
C -1.33 -0.24 3.19 -0.19 0.04 0.42
C -1.78 -0.77 1.99 -0.75 0.45 2.30
C -0.90 -0.77 0.98 -2.08 -2.55 -5.91
H -0.98 -1.42 -3.79 0.00 0.00 0.01
H 0.80 -0.94 -3.60 0.00 0.00 0.00
H -1.65 0.50 -2.46 0.01 0.00 0.00
H 0.07 2.32 -2.22 0.00 -0.02 0.00
H 1.53 1.83 -0.33 0.00 0.01 0.00
H 0.96 -1.12 -0.94 -0.02 -0.01 0.00
H 2.30 -0.55 0.05 -0.03 0.00 0.03
H 1.83 0.56 2.26 0.01 0.02 0.06
H 0.33 0.65 4.22 0.00 0.00 -0.02
H -1.98 -0.22 4.05 0.02 0.03 0.06
H -2.79 -1.16 1.91 0.11 -0.01 -0.18
H -1.29 -1.23 -0.05 0.81 0.95 2.14

Bond to hydrogen, length, relaxed length, force on H away from its neighbour:
C1–H13 1.08 1.08 0.00
C1–H14 1.08 1.08 0.00
C2–H15 1.09 1.09 -0.01
C3–H16 1.09 1.09 -0.02
C5–H17 1.08 1.08 0.01
C6–H18 1.09 1.09 0.01
C6–H19 1.09 1.09 -0.02
C8–H20 1.09 1.09 0.02
C9–H21 1.09 1.09 -0.02
C10–H22 1.08 1.08 0.04
C11–H23 1.09 1.09 -0.09
C12–H24 1.19 1.08 -2.48